Bond dissociation enthalpy by substituent, calculated (gas phase, 298.15 K, ±0.5 kcal/mol):

{"substituent": "H", "molecule": "COCCC(=O)OC", "product": "[CH2]OC(=O)CCOC + [H]", "bond_dissociation_enthalpy_kcal_per_mol": 99.5}
{"substituent": "4-aminophenyl", "molecule": "COCCC(=O)OCc1ccc(N)cc1", "product": "COCCC(=O)O[CH]c1ccc(N)cc1 + [H]", "bond_dissociation_enthalpy_kcal_per_mol": 86.4}
{"substituent": "bromo", "molecule": "COCCC(=O)OCBr", "product": "COCCC(=O)O[CH]Br + [H]", "bond_dissociation_enthalpy_kcal_per_mol": 99.7}
{"substituent": "4-(trifluoromethyl)phenyl", "molecule": "COCCC(=O)OCc1ccc(C(F)(F)F)cc1", "product": "COCCC(=O)O[CH]c1ccc(C(F)(F)F)cc1 + [H]", "bond_dissociation_enthalpy_kcal_per_mol": 87.5}
{"substituent": "isopropenyl", "molecule": "C=C(C)COC(=O)CCOC", "product": "C=C(C)[CH]OC(=O)CCOC + [H]", "bond_dissociation_enthalpy_kcal_per_mol": 86.7}
{"substituent": "dihydroxyboryl", "molecule": "COCCC(=O)OCB(O)O", "product": "COCCC(=O)O[CH]B(O)O + [H]", "bond_dissociation_enthalpy_kcal_per_mol": 94.7}
{"substituent": "cyano", "molecule": "COCCC(=O)OCC#N", "product": "COCCC(=O)O[CH]C#N + [H]", "bond_dissociation_enthalpy_kcal_per_mol": 90.6}
{"substituent": "dimethylphosphino", "molecule": "COCCC(=O)OCP(C)C", "product": "COCCC(=O)O[CH]P(C)C + [H]", "bond_dissociation_enthalpy_kcal_per_mol": 96.4}